**Bond strengths (calculated, gas phase, 298.15 K, some bonds left out, machine-learned potential, ±0.5 kcal/mol)**

**NCN1CCC(Br)C1**

| bond | radicals formed | bond dissociation enthalpy (kcal/mol) |
| --- | --- | --- |
| C-Br | NCN1C[CH]CC1 + [Br] | 68.6 |
| C-N | [CH2]N + BrC1CC[N]C1 | 73.2 |
| C-N | [NH2] + [CH2]N1CCC(Br)C1 | 80.7 |
| C-H | NCN1[CH]CC(Br)C1 + [H] | 90.5 |
| C-H | N[CH]N1CCC(Br)C1 + [H] | 92.2 |
| C-H | NCN1CC[C](Br)C1 + [H] | 96.5 |
| C-H | NCN1C[CH]C(Br)C1 + [H] | 96.8 |
| N-H | [NH]CN1CCC(Br)C1 + [H] | 100.8 |

**NCN1CCC(C(=O)O)C1**

| bond | radicals formed | bond dissociation enthalpy (kcal/mol) |
| --- | --- | --- |
| C-N | [CH2]N + O=C(O)C1CC[N]C1 | 74.1 |
| C-N | [NH2] + [CH2]N1CCC(C(=O)O)C1 | 81.3 |
| C-H | NCN1CC[C](C(=O)O)C1 + [H] | 89.9 |
| C-H | NCN1[CH]C(C(=O)O)CC1 + [H] | 90.4 |
| C-C | NCN1C[CH]CC1 + O=[C]O | 90.4 |
| C-H | NCN1[CH]CC(C(=O)O)C1 + [H] | 91.8 |
| C-H | N[CH]N1CCC(C(=O)O)C1 + [H] | 92.4 |
| C-H | NCN1C[CH]C(C(=O)O)C1 + [H] | 97.9 |
| N-H | [NH]CN1CCC(C(=O)O)C1 + [H] | 101.0 |
| O-H | NCN1CCC(C([O])=O)C1 + [H] | 109.0 |
| C-O | NCN1CCC([C]=O)C1 + [OH] | 109.3 |

**NCN1CCC(C(F)(F)F)C1**

| bond | radicals formed | bond dissociation enthalpy (kcal/mol) |
| --- | --- | --- |
| C-N | [CH2]N + FC(F)(F)C1CC[N]C1 | 74.7 |
| C-N | [NH2] + [CH2]N1CCC(C(F)(F)F)C1 | 81.2 |
| C-H | NCN1[CH]C(C(F)(F)F)CC1 + [H] | 90.4 |
| C-H | NCN1[CH]CC(C(F)(F)F)C1 + [H] | 91.7 |
| C-H | N[CH]N1CCC(C(F)(F)F)C1 + [H] | 92.3 |
| C-H | NCN1C[CH]C(C(F)(F)F)C1 + [H] | 99.0 |
| C-H | NCN1CC[C](C(F)(F)F)C1 + [H] | 99.0 |
| C-C | NCN1C[CH]CC1 + F[C](F)F | 99.2 |
| N-H | [NH]CN1CCC(C(F)(F)F)C1 + [H] | 100.8 |
| C-F | NCN1CCC([C](F)F)C1 + [F] | 127.9 |